Calculated enthalpies of homolysis (isolated molecules, 298.15 K, some bonds left out, machine-learned potential, ±0.019 eV)

OC1CCCNC1:

bond	radicals formed	enthalpy of homolysis (eV)
O-H	[O]C1CCCNC1 + hydrogen atom, [H]	4.588
C-H	OC1[CH]CCNC1 + hydrogen atom, [H]	4.355
C-H	OC1C[CH]CNC1 + hydrogen atom, [H]	4.332
C-O	hydroxyl radical, [OH] + [CH]1CCCNC1	4.272
N-H	OC1CCC[N]C1 + hydrogen atom, [H]	4.211
C-H	O[C]1CCCNC1 + hydrogen atom, [H]	4.205
C-H	OC1[CH]NCCC1 + hydrogen atom, [H]	4.115
C-H	OC1CC[CH]NC1 + hydrogen atom, [H]	4.034

OC1CCCOC1:

bond	radicals formed	enthalpy of homolysis (eV)
O-H	[O]C1CCCOC1 + hydrogen atom, [H]	4.612
C-H	OC1[CH]CCOC1 + hydrogen atom, [H]	4.353
C-H	OC1C[CH]COC1 + hydrogen atom, [H]	4.324
C-O	hydroxyl radical, [OH] + [CH]1CCCOC1	4.217
C-H	OC1[CH]OCCC1 + hydrogen atom, [H]	4.207
C-H	OC1CC[CH]OC1 + hydrogen atom, [H]	4.197
C-H	O[C]1CCCOC1 + hydrogen atom, [H]	4.184

OC1CCCS1:

bond	radicals formed	enthalpy of homolysis (eV)
O-H	[O]C1CCCS1 + hydrogen atom, [H]	4.408
C-H	OC1[CH]CCS1 + hydrogen atom, [H]	4.336
C-H	OC1C[CH]CS1 + hydrogen atom, [H]	4.276
C-H	O[C]1CCCS1 + hydrogen atom, [H]	4.070
C-H	OC1CC[CH]S1 + hydrogen atom, [H]	4.002
C-O	hydroxyl radical, [OH] + [CH]1CCCS1	3.876

OC1CCCSCC1:

bond	radicals formed	enthalpy of homolysis (eV)
O-H	[O]C1CCCSCC1 + hydrogen atom, [H]	4.526
C-H	OC1C[CH]CSCC1 + hydrogen atom, [H]	4.194
C-H	OC1[CH]CCSCC1 + hydrogen atom, [H]	4.187
C-H	OC1[CH]CSCCC1 + hydrogen atom, [H]	4.177
C-H	OC1C[CH]SCCC1 + hydrogen atom, [H]	4.033
C-O	hydroxyl radical, [OH] + [CH]1CCCSCC1	4.020
C-H	O[C]1CCCSCC1 + hydrogen atom, [H]	3.979
C-H	OC1CC[CH]SCC1 + hydrogen atom, [H]	3.936

OC1CCNN1:

bond	radicals formed	enthalpy of homolysis (eV)
O-H	[O]C1CCNN1 + hydrogen atom, [H]	4.524
C-H	OC1[CH]CNN1 + hydrogen atom, [H]	4.330
C-H	O[C]1CCNN1 + hydrogen atom, [H]	4.190
C-O	hydroxyl radical, [OH] + [CH]1CCNN1	4.136
C-H	OC1C[CH]NN1 + hydrogen atom, [H]	4.057
N-H	OC1CC[N]N1 + hydrogen atom, [H]	3.421
N-H	OC1CCN[N]1 + hydrogen atom, [H]	3.417

OC1CNCSC1:

bond	radicals formed	enthalpy of homolysis (eV)
O-H	[O]C1CNCSC1 + hydrogen atom, [H]	4.550
C-O	hydroxyl radical, [OH] + [CH]1CNCSC1	4.202
N-H	OC1C[N]CSC1 + hydrogen atom, [H]	4.175
C-H	O[C]1CNCSC1 + hydrogen atom, [H]	4.136
C-H	OC1[CH]SCNC1 + hydrogen atom, [H]	4.093
C-H	OC1CN[CH]SC1 + hydrogen atom, [H]	3.941

OC1COCSC1:

bond	radicals formed	enthalpy of homolysis (eV)
O-H	[O]C1COCSC1 + hydrogen atom, [H]	4.661
C-O	hydroxyl radical, [OH] + [CH]1COCSC1	4.218
C-H	O[C]1COCSC1 + hydrogen atom, [H]	4.183
C-H	OC1[CH]SCOC1 + hydrogen atom, [H]	4.114
C-H	OC1CO[CH]SC1 + hydrogen atom, [H]	4.039

OC1CSC1Cl:

bond	radicals formed	enthalpy of homolysis (eV)
O-H	[O]C1CSC1Cl + hydrogen atom, [H]	4.641
C-O	hydroxyl radical, [OH] + ClC1[CH]CS1	4.252
C-H	OC1[CH]SC1Cl + hydrogen atom, [H]	4.158
C-H	O[C]1CSC1Cl + hydrogen atom, [H]	4.115
C-H	OC1CS[C]1Cl + hydrogen atom, [H]	4.040
C-Cl	OC1[CH]SC1 + chlorine atom, [Cl]	3.421